Heats of reaction, calculated (isolated molecules, 298.15 K, from a machine-learned potential, ±3 kJ/mol):

reaction	type	ΔH (kJ/mol)
CC(=O)CNC(=O)OCC(F)(F)F + chlorine, ClCl = CC(=O)CNC(=O)OC(Cl)C(F)(F)F + hydrogen chloride, Cl	chlorination of a saturated carbon	-110
CC(=O)CNC(=O)OCC(F)(F)F + methylamine, CN = CN=C(C)CNC(=O)OCC(F)(F)F + water, O	imine formation with methylamine	-8
CC(=O)CNC(=O)OCC(F)(F)F + methanol, CO = COC(C)(O)CNC(=O)OCC(F)(F)F	addition of methanol to the carbonyl group	-41
CC(=O)CNC(=O)OCC(F)(F)F + water, O = CC(=O)CNC(=O)O + OCC(F)(F)F	hydrolysis of the C(=O)-O bond	6
CC(=O)CNC(=O)OCC(F)(F)F + water, O = CC(=O)CN + O=C(O)OCC(F)(F)F	hydrolysis of the C(=O)-N bond	43
CC(=O)CNC(=O)OCC(F)(F)F + water, O = CC(O)(O)CNC(=O)OCC(F)(F)F	hydration of the carbonyl group	-27
CC(=O)CNC(=O)OCC(F)(F)F + hydroxylamine, NO = CC(CNC(=O)OCC(F)(F)F)=NO + water, O	oxime formation	-43
CC(=O)CNC(=O)OCC(F)(F)F + hydrogen, [H][H] = CC(O)CNC(=O)OCC(F)(F)F	hydrogenation of the C=O bond	-60
CC(=O)CNC(=O)OCCO + hydrogen cyanide, C#N = CC(O)(C#N)CNC(=O)OCCO	addition of hydrogen cyanide to the carbonyl group	-46
CC(=O)CNC(=O)OCCO = C=COC(=O)NCC(C)=O + water, O	loss of water	45
CC(=O)CNC(=O)OCCO + water, O = CC(=O)CN + O=C(O)OCCO	hydrolysis of the C(=O)-N bond	41
CC(=O)CNC(=O)OCCO + chlorine, ClCl = CC(=O)C(Cl)NC(=O)OCCO + hydrogen chloride, Cl	chlorination of a saturated carbon	-114
CC(=O)CNC(=O)OCCO + methylamine, CN = CN=C(C)CNC(=O)OCCO + water, O	imine formation with methylamine	-2
CC(=O)CNC(=O)OCCO + methane, C = acetaldehyde, CC=O + CCNC(=O)OCCO	exchange of groups with methane	41
CC(=O)CNC(=O)OCCO + hydrogen, [H][H] = CC(O)CNC(=O)OCCO	hydrogenation of the C=O bond	-56
CC(=O)CNC(=O)OCCO = CC(=O)CNC(=O)OCC=O + hydrogen, [H][H]	loss of hydrogen from the alcohol	87